Calculated forces (±0.009 eV/Å), one bond to hydrogen stretched or pressed. Atoms in the order of the SMILES, hydrogens last

| molecule | bond | relaxed length (Å) | length (Å) | force on H, away from its neighbour (eV/Å) | energy above the relaxed shape (eV) |
| --- | --- | --- | --- | --- | --- |
| C=Cc1cccc(/C=C\OC)c1 | C2–H15 | 1.085 | 1.409 | -4.626 | 1.016 |
| CO/C=C/C=C\CC#N | C5–H15 | 1.084 | 1.301 | -4.088 | 0.543 |
| CN(/C=C/CF)C[SiH3] | Si8–H19 | 1.479 | 1.301 | 4.835 | 0.373 |
| COP(=O)(/C=C/C(C)=O)OC | C5–H15 | 1.084 | 0.997 | 3.842 | 0.152 |
| CN(Cc1ccc(N)cc1)C(=O)CCC(=O)O | C14–H32 | 1.086 | 1.195 | -2.710 | 0.163 |
| ClCOCc1ccccc1 | C4–H13 | 1.091 | 0.960 | 6.330 | 0.364 |